Computed conformers of CO[C@@H]1C[C@@H](S(C)(=O)=O)[C@H]2CCCC[C@H]2[C@H]1CNc1cnncn1 (gas phase, atoms numbered as in the SMILES, hydrogens last, machine-learned potential, ±0.004 eV)

{"conformer": "1", "shape": "C1-O2-C3-C4 -77°; C4-C5-S6-C7 -178°; C15-C16-C17-N18 -68°; C16-C17-N18-C19 99°; C17-N18-C19-C20 -180°", "relative_energy_ev": 0.000}
{"conformer": "2", "shape": "C1-O2-C3-C4 -82°; C4-C5-S6-C7 -174°; C15-C16-C17-N18 -166°; C16-C17-N18-C19 173°; C17-N18-C19-C20 175°; hydrogen bond N18-H···O2 1.98 Å", "relative_energy_ev": 0.007}
{"conformer": "3", "shape": "C1-O2-C3-C4 -67°; C4-C5-S6-C7 -178°; C15-C16-C17-N18 -70°; C16-C17-N18-C19 -75°; C17-N18-C19-C20 -7°", "relative_energy_ev": 0.062}
{"conformer": "4", "shape": "C1-O2-C3-C4 -67°; C4-C5-S6-C7 42°; C15-C16-C17-N18 -158°; C16-C17-N18-C19 80°; C17-N18-C19-C20 -169°; hydrogen bond N18-H···O2 2.19 Å", "relative_energy_ev": 0.063}
{"conformer": "5", "shape": "C1-O2-C3-C4 -82°; C4-C5-S6-C7 -167°; C15-C16-C17-N18 -162°; C16-C17-N18-C19 162°; C17-N18-C19-C20 172°; hydrogen bond N18-H···O2 2.02 Å", "relative_energy_ev": 0.103}